Computed positions (Å), relaxed molecules. Atoms in the order of the SMILES, hydrogens last

Positions:
C1 3.005 0.100 -0.130
C2 1.663 0.425 -0.706
O3 1.445 0.854 -1.806
O4 0.687 0.171 0.207
C5 -0.649 0.334 -0.228
C6 -1.443 -0.847 0.262
O7 -0.950 -1.987 -0.453
C8 -1.489 -3.157 -0.082
F9 -0.956 -4.110 -0.821
F10 -1.261 -3.441 1.204
F11 -2.815 -3.180 -0.251
S12 -1.454 1.826 0.474
C13 -0.126 2.969 0.106
O14 -1.495 1.652 1.943
H15 3.772 0.299 -0.867
H16 3.027 -0.946 0.170
H17 3.172 0.702 0.762
H18 -0.688 0.432 -1.313
H19 -2.503 -0.704 0.047
H20 -1.298 -0.975 1.334
H21 0.078 2.961 -0.963
H22 -0.472 3.947 0.428
H23 0.750 2.673 0.681

Bonds of each atom but hydrogen, with their lengths:
C1: C2 1.496, H15 1.082, H16 1.088, H17 1.089
C2: C1 1.496, O3 1.201, O4 1.360
O3: C2 1.201
O4: C2 1.360, C5 1.414
C5: O4 1.414, C6 1.505, S12 1.835, H18 1.090
C6: C5 1.505, O7 1.433, H19 1.091, H20 1.089
O7: C6 1.433, C8 1.341
C8: O7 1.341, F9 1.318, F10 1.337, F11 1.337
F9: C8 1.318
F10: C8 1.337
F11: C8 1.337
S12: C5 1.835, C13 1.790, O14 1.480
C13: S12 1.790, H21 1.088, H22 1.086, H23 1.089
O14: S12 1.480

Double bonds: C2=O3, S12=O14

C5 [C@@H]: H18, C6, S12 clockwise seen from O4

SMILES: CC(=O)O[C@@H](COC(F)(F)F)[S@](C)=O


Positions:
O1 1.098 -3.429 -0.208
C2 1.021 -2.403 0.416
N3 2.090 -1.661 0.884
C4 1.739 -0.449 1.463
O5 2.508 0.314 1.983
C6 0.236 -0.271 1.259
C7 -0.018 0.774 0.197
C8 0.697 0.785 -1.003
C9 0.429 1.724 -1.988
C10 -0.566 2.657 -1.756
F11 -0.832 3.569 -2.703
C12 -1.291 2.683 -0.580
C13 -1.010 1.732 0.393
C14 -0.242 -1.693 0.888
C15 -1.374 -1.825 -0.102
Cl16 -2.898 -1.262 0.636
H17 3.046 -1.974 0.812
H18 -0.201 0.067 2.196
H19 1.480 0.057 -1.178
H20 0.975 1.742 -2.919
H21 -2.058 3.430 -0.438
H22 -1.576 1.732 1.314
H23 -0.532 -2.213 1.805
H24 -1.510 -2.866 -0.381
H25 -1.210 -1.225 -0.992

Bonds of each atom but hydrogen, with their lengths:
O1: C2 1.203
C2: O1 1.203, N3 1.383, C14 1.524
N3: C2 1.383, C4 1.388, H17 1.009
C4: N3 1.388, O5 1.202, C6 1.527
O5: C4 1.202
C6: C4 1.527, C7 1.511, C14 1.545, H18 1.088
C7: C6 1.511, C8 1.397, C13 1.393
C8: C7 1.397, C9 1.387, H19 1.083
C9: C8 1.387, C10 1.384, H20 1.079
C10: C9 1.384, F11 1.341, C12 1.382
F11: C10 1.341
C12: C10 1.382, C13 1.389, H21 1.080
C13: C7 1.393, C12 1.389, H22 1.081
C14: C2 1.524, C6 1.545, C15 1.510, H23 1.093
C15: C14 1.510, Cl16 1.784, H24 1.086, H25 1.086
Cl16: C15 1.784

Double bonds: O1=C2, C4=O5
Aromatic bonds: C7:C8, C7:C13, C8:C9, C9:C10, C10:C12, C12:C13

C6 [C@@H]: H18, C7, C14 clockwise seen from C4

SMILES: O=C1NC(=O)[C@@H](c2ccc(F)cc2)[C@H]1CCl


Positions:
C1 -1.289 0.710 0.897
C2 -1.816 -0.051 -0.318
C3 -3.059 -0.839 0.092
C4 -2.194 0.938 -1.416
C5 -0.789 -1.090 -0.838
C6 0.517 -0.514 -1.318
S7 0.747 -0.207 -2.906
C8 1.570 -0.213 -0.320
C9 2.457 0.850 -0.531
C10 3.450 1.140 0.391
C11 3.592 0.359 1.535
C12 2.727 -0.707 1.752
C13 1.717 -0.983 0.839
H14 -2.066 1.374 1.278
H15 -1.003 0.028 1.699
H16 -0.420 1.319 0.650
H17 -3.480 -1.375 -0.759
H18 -3.824 -0.165 0.481
H19 -2.823 -1.567 0.871
H20 -2.995 1.589 -1.063
H21 -2.541 0.419 -2.310
H22 -1.351 1.566 -1.701
H23 -1.246 -1.625 -1.670
H24 -0.614 -1.808 -0.034
H25 2.346 1.446 -1.427
H26 4.114 1.974 0.218
H27 4.371 0.581 2.251
H28 2.838 -1.324 2.631
H29 1.062 -1.821 1.025

Bonds of each atom but hydrogen, with their lengths:
C1: C2 1.527, H14 1.091, H15 1.091, H16 1.090
C2: C1 1.527, C3 1.528, C4 1.525, C5 1.551
C3: C2 1.528, H17 1.090, H18 1.091, H19 1.092
C4: C2 1.525, H20 1.091, H21 1.090, H22 1.089
C5: C2 1.551, C6 1.506, H23 1.090, H24 1.092
C6: C5 1.506, S7 1.634, C8 1.482
S7: C6 1.634
C8: C6 1.482, C9 1.400, C13 1.399
C9: C8 1.400, C10 1.386, H25 1.082
C10: C9 1.386, C11 1.392, H26 1.080
C11: C10 1.392, C12 1.390, H27 1.081
C12: C11 1.390, C13 1.389, H28 1.080
C13: C8 1.399, C12 1.389, H29 1.080

Double bond: C6=S7
Aromatic bonds: C8:C9, C8:C13, C9:C10, C10:C11, C11:C12, C12:C13

SMILES: CC(C)(C)CC(=S)c1ccccc1


Positions:
N1 2.541 -1.732 -1.378
C2 1.642 -1.141 -0.942
C3 0.555 -0.417 -0.397
C4 -0.666 -0.085 -0.947
C5 -1.377 0.643 0.034
C6 -0.572 0.734 1.147
N7 0.597 0.089 0.879
H8 -0.992 -0.347 -1.937
H9 -2.366 1.056 -0.062
H10 -0.738 1.206 2.098
H11 1.375 -0.005 1.505

Bonds of each atom but hydrogen, with their lengths:
N1: C2 1.161
C2: N1 1.161, C3 1.415
C3: C2 1.415, C4 1.380, N7 1.373
C4: C3 1.380, C5 1.413, H8 1.075
C5: C4 1.413, C6 1.377, H9 1.076
C6: C5 1.377, N7 1.362, H10 1.075
N7: C3 1.373, C6 1.362, H11 1.003

Triple bond: N1#C2
Aromatic bonds: C3:C4, C3:N7, C4:C5, C5:C6, C6:N7

SMILES: N#Cc1ccc[nH]1


Positions:
C1 2.488 1.270 -1.179
C2 1.355 0.297 -0.832
C3 1.729 -0.423 0.465
C4 1.234 -0.728 -1.958
C5 0.054 1.117 -0.769
C6 0.004 2.228 0.274
O7 -1.378 2.613 0.355
C8 -2.174 1.641 -0.157
O9 -3.362 1.754 -0.225
C10 -1.323 0.444 -0.570
C11 -1.434 -0.626 0.488
C12 -1.430 -0.335 1.851
C13 -1.496 -1.377 2.767
N14 -1.578 -2.667 2.427
C15 -1.619 -2.936 1.120
C16 -1.556 -1.965 0.128
H17 2.655 1.992 -0.380
H18 3.419 0.721 -1.327
H19 2.270 1.818 -2.097
H20 1.789 0.262 1.311
H21 2.715 -0.875 0.343
H22 1.031 -1.216 0.719
H23 0.992 -0.242 -2.905
H24 0.461 -1.466 -1.743
H25 2.176 -1.263 -2.084
H26 -0.026 1.614 -1.742
H27 0.331 1.896 1.260
H28 0.568 3.112 -0.009
H29 -1.714 0.051 -1.505
H30 -1.388 0.685 2.209
H31 -1.485 -1.166 3.828
H32 -1.708 -3.980 0.852
H33 -1.603 -2.254 -0.913

Bonds of each atom but hydrogen, with their lengths:
C1: C2 1.533, H17 1.090, H18 1.091, H19 1.091
C2: C1 1.533, C3 1.530, C4 1.527, C5 1.539
C3: C2 1.530, H20 1.090, H21 1.092, H22 1.087
C4: C2 1.527, H23 1.092, H24 1.090, H25 1.091
C5: C2 1.539, C6 1.525, C10 1.546, H26 1.096
C6: C5 1.525, O7 1.437, H27 1.091, H28 1.086
O7: C6 1.437, C8 1.357
C8: O7 1.357, O9 1.195, C10 1.526
O9: C8 1.195
C10: C5 1.546, C8 1.526, C11 1.509, H29 1.087
C11: C10 1.509, C12 1.394, C16 1.392
C12: C11 1.394, C13 1.389, H30 1.082
C13: C12 1.389, N14 1.337, H31 1.082
N14: C13 1.337, C15 1.335
C15: N14 1.335, C16 1.390, H32 1.082
C16: C11 1.392, C15 1.390, H33 1.081

Double bond: C8=O9
Aromatic bonds: C11:C12, C11:C16, C12:C13, C13:N14, N14:C15, C15:C16

SMILES: CC(C)(C)[C@@H]1COC(=O)[C@@H]1c1ccncc1


Positions:
C1 1.353 2.975 1.941
C2 0.578 1.959 1.533
C3 -0.477 1.373 2.425
C4 0.754 1.398 0.197
C5 0.036 0.388 -0.314
C6 0.239 -0.156 -1.665
C7 -0.925 -0.671 -2.456
C8 0.085 -1.659 -1.936
B9 -0.226 -2.649 -0.775
O10 0.713 -3.580 -0.456
O11 -1.386 -2.646 -0.045
H12 2.112 3.391 1.293
H13 1.243 3.405 2.926
H14 -0.496 1.884 3.384
H15 -1.465 1.460 1.969
H16 -0.294 0.313 2.602
H17 1.533 1.847 -0.411
H18 -0.741 -0.069 0.290
H19 1.023 0.325 -2.232
H20 -0.945 -0.473 -3.517
H21 -1.898 -0.627 -1.982
H22 0.792 -2.023 -2.669
H23 0.424 -4.141 0.266
H24 -2.036 -2.026 -0.372

Bonds of each atom but hydrogen, with their lengths:
C1: C2 1.341, H12 1.081, H13 1.080
C2: C1 1.341, C3 1.501, C4 1.460
C3: C2 1.501, H14 1.087, H15 1.092, H16 1.090
C4: C2 1.460, C5 1.340, H17 1.085
C5: C4 1.340, C6 1.470, H18 1.085
C6: C5 1.470, C7 1.499, C8 1.535, H19 1.081
C7: C6 1.499, C8 1.506, H20 1.080, H21 1.083
C8: C6 1.535, C7 1.506, B9 1.557, H22 1.081
B9: C8 1.557, O10 1.360, O11 1.371
O10: B9 1.360, H23 0.959
O11: B9 1.371, H24 0.956

Double bonds: C1=C2, C4=C5

C4=C5 E: C2 and C6 on opposite sides

SMILES: C=C(C)/C=C/[C@@H]1C[C@@H]1B(O)O